# Geometry (calculated, isolated molecules, Å, at the energy minimum)

22
C7H12O3
H 0.776 0.449 -1.403
H -2.199 -1.671 0.414
H 0.231 -1.333 0.076
C -1.844 -0.902 -0.272
H -1.207 -2.270 -1.821
H -2.872 -1.721 -1.993
H -1.543 -0.643 -2.406
H 2.883 1.684 1.366
O -0.948 -0.594 2.547
C -0.411 -0.065 1.618
O 2.654 -0.246 0.638
C 2.410 1.146 0.542
H 0.800 2.544 0.458
C -0.448 -0.482 0.161
H -0.665 1.360 -0.938
O 0.356 1.047 1.772
H -2.520 -0.049 -0.165
C 0.929 1.463 0.518
C -1.869 -1.412 -1.705
H 2.490 -0.509 1.547
H 2.861 1.481 -0.391
C 0.139 0.723 -0.565
SMILES: CC[C@H]1C[C@H](CO)OC1=O

22
C7H12O3
C -0.297 0.529 0.458
C -0.747 1.371 -0.729
H -0.328 3.322 0.026
H -1.833 1.494 -0.744
H -0.904 0.715 1.340
H -0.474 3.238 -1.735
C -0.405 -0.893 -0.080
C -0.084 2.726 -0.852
O -0.374 0.606 -1.895
O 0.176 -1.509 -2.374
H 0.892 -2.930 2.411
H -0.791 -2.477 2.153
C -0.160 -0.696 -1.565
C 0.242 -2.158 2.004
H -1.440 -1.244 0.010
H 0.398 -1.250 2.588
H 0.432 -2.852 -0.033
H 1.558 -1.583 0.397
O 1.322 2.625 -0.902
H 1.543 2.128 -1.694
H 0.744 0.762 0.687
C 0.529 -1.923 0.529
SMILES: CC[C@H]1C[C@@H](CO)OC1=O

31
C13H16O2
C 2.046 2.843 -1.599
O -0.306 -2.219 0.066
H 1.425 -1.202 1.766
C 1.021 -3.192 2.506
H -2.493 1.550 -0.845
O -0.852 -1.851 -2.071
C 0.532 1.092 -2.284
H -0.883 3.039 0.092
C -1.756 0.848 -1.240
C -0.930 -1.535 -0.918
C -0.433 1.552 -1.386
H 2.497 1.369 -3.092
H 3.000 3.342 -1.685
H -2.110 0.515 -2.216
H 0.317 0.228 -2.897
C 0.611 -1.751 2.241
H -2.732 -0.749 -0.198
H -0.185 0.432 0.972
H -1.433 -2.223 1.779
H 0.222 -3.737 3.009
C -1.059 -0.218 1.045
H 0.384 -1.241 3.181
H 1.905 -3.235 3.138
C 1.762 1.734 -2.389
H 1.298 4.175 -0.089
H -1.727 0.178 1.807
H 1.242 -3.705 1.573
C -0.608 -1.639 1.358
C 1.091 3.310 -0.703
C -1.710 -0.375 -0.322
C -0.138 2.667 -0.601
SMILES: CC[C@H]1C[C@@H](Cc2ccccc2)C(=O)O1

31
C13H16O2
H 2.242 1.821 -0.979
C 1.320 1.591 -1.499
C 1.280 -1.447 0.117
C -0.685 2.338 -2.606
H 0.780 3.652 -1.744
C -1.029 1.014 -2.856
C -1.213 -1.071 3.397
C 0.983 -0.426 1.222
H 1.569 0.482 1.099
H 1.962 -2.224 0.458
H -0.699 0.657 0.416
H -0.917 0.994 2.845
H -0.195 -1.242 3.748
H -2.331 0.245 2.126
H 1.891 -1.670 -1.912
H -1.944 0.783 -3.384
C -1.288 0.072 2.393
H 2.834 -0.502 -0.991
C 1.820 -0.859 -1.186
H 1.222 -0.857 2.192
O -2.151 -1.768 0.230
H -1.824 -0.850 4.270
C -1.018 -1.409 0.371
H -1.583 -1.997 2.958
C -0.517 -0.176 1.100
H -1.326 3.140 -2.942
C 0.977 0.259 -1.731
O 0.026 -2.108 -0.141
C -0.203 -0.018 -2.426
C 0.497 2.625 -1.931
H -0.481 -1.046 -2.613
SMILES: CC[C@H]1C[C@H](Cc2ccccc2)OC1=O